**Heats of reaction (calculated, isolated molecules, 298.15 K, from a machine-learned potential, ±0.8 kcal/mol)**

reaction,type,heat of reaction (kcal/mol),ΔG (kcal/mol)
CN(C)C1CC(=O)N(c2ccccc2)C1 + chlorine (ClCl) → CN(C)C1CC(=O)N(c2ccc(Cl)cc2)C1 + hydrogen chloride (Cl),chlorination of the aromatic ring,-29.3,-28.7
CN(C)C1CC(=O)N(c2ccccc2)C1 + chlorine (ClCl) → CN(C)C1CC(=O)N(c2ccccc2Cl)C1 + hydrogen chloride (Cl),chlorination of the aromatic ring,-27.0,-26.4
Nc1cccc(C(=O)NCCl)c1 + water (O) → Nc1cccc(C(=O)NCO)c1 + hydrogen chloride (Cl),exchange of chlorine for hydroxyl,0.5,1.3
Nc1cccc(C(=O)NCCl)c1 + water (O) → NCCl + Nc1cccc(C(=O)O)c1,hydrolysis of the C(=O)-N bond,1.1,-0.4